Interaction energies (computed, gas phase, molecules kept rigid in the shapes that they have in contact, zero with the same shapes far apart, machine-learned potential, ±0.004 eV)

CC(=O)SCN and ethylene, C=C, O···C:

distance (Å)	interaction energy (eV)
2.99	-0.049
3.19	-0.100
3.39	-0.112
3.59	-0.106
3.79	-0.092
4.09	-0.070
4.39	-0.052
4.89	-0.031
5.39	-0.019
6.39	-0.007
7.39	-0.003
9.39	-0.001

[SiH4] and fluorine, FF, Si···F:

distance (Å)	interaction energy (eV)
2.98	-0.005
3.18	-0.022
3.38	-0.026
3.58	-0.024
3.78	-0.021
4.08	-0.015
4.38	-0.010
4.88	-0.006
5.38	-0.003
6.38	-0.002
7.38	0.000
9.38	0.000

CC(C)CBr and hydrogen sulfide, S, Br···S:

distance (Å)	interaction energy (eV)
3.65	-0.080
3.85	-0.128
4.05	-0.139
4.25	-0.132
4.45	-0.118
4.75	-0.093
5.05	-0.071
5.55	-0.044
6.05	-0.028
7.05	-0.011
8.05	-0.006
10.05	-0.002

OC[C@@H](O)Cl and ethylene, C=C, Cl···C:

distance (Å)	interaction energy (eV)
3.43	-0.133
3.63	-0.192
3.83	-0.207
4.03	-0.198
4.23	-0.177
4.53	-0.140
4.83	-0.105
5.33	-0.063
5.83	-0.037
6.83	-0.014
7.83	-0.006
9.83	-0.002

thiophene, c1ccsc1 and methylphosphine, CP, C···P:

distance (Å)	interaction energy (eV)
3.26	-0.063
3.46	-0.126
3.66	-0.141
3.86	-0.133
4.06	-0.117
4.36	-0.090
4.66	-0.067
5.16	-0.040
5.66	-0.024
6.66	-0.010
7.66	-0.005
9.66	-0.001

dimethyl ether, COC and nitrogen, N#N, O···N:

distance (Å)	interaction energy (eV)
2.79	-0.016
2.99	-0.045
3.19	-0.051
3.39	-0.047
3.59	-0.040
3.89	-0.030
4.19	-0.021
4.69	-0.012
5.19	-0.007
6.19	-0.003
7.19	-0.001
9.19	0.000